Bonds broken and formed (calculated, gas phase, 298.15 K, bond dissociation enthalpies in kJ/mol, ±3 kJ/mol)

Brc1cccc(CCc2ccccc2)c1 + ammonia, N -> Nc1ccc(CCc2cccc(Br)c2)cc1 + hydrogen, [H][H]
Broken: C-H in Brc1cccc(CCc2ccccc2)c1 472.6, N-H in ammonia, N 448.6
Formed: C-N in Nc1ccc(CCc2cccc(Br)c2)cc1 436.2, H-H in hydrogen, [H][H] 435.4
ΔH = 921.2 - 871.6 = 49.6 kJ/mol